**Computed proton affinities of C=Cc1coc(S(N)(=O)=O)c1N(C#N)C(C)=O (isolated molecules, 298.15 K, ±3 kJ/mol)**

ion formed: atom | proton affinity (kJ/mol)
C=Cc1coc(S(N)(=O)=O)c1N(C#N)C(C)=[OH+]: O | 822
C=Cc1coc(S(N)(=O)=O)c1N(C#[NH+])C(C)=O: N | 816
C=Cc1coc(S(N)(=O)=[OH+])c1N(C#N)C(C)=O: O | 815